**Acidities (computed, gas phase, 298.15 K, from a machine-learned potential, ±0.5 kcal/mol)**

CNNc1nnon1

ion formed: atom, deprotonation enthalpy (kcal/mol)
CN[N-]c1nnon1: N, 342.8
C[N-]Nc1nnon1: N, 367.7

O=[N+]([O-])c1cccc(CCS)c1

O=[N+]([O-])c1cccc(CC[S-])c1: S, 343.3

CC(=O)CC(=O)N=CCC(=O)O

CC(=O)CC(=O)N=C[CH-]C(=O)O: C, 322.0
CC(=O)[CH-]C(=O)N=CCC(=O)O: C, 325.9
CC(=O)CC(=O)N=CCC(=O)[O-]: O, 330.5

CP(C)CCC=O

CP(C)C[CH-]C=O: C, 356.9

O=[N+]([O-])CNS(=O)(=O)c1ccccc1

O=[N+]([O-])C[N-]S(=O)(=O)c1ccccc1: N, 329.2
O=[N+]([O-])[CH-]NS(=O)(=O)c1ccccc1: C, 338.8